Geometry (calculated, isolated molecules, Å, at the energy minimum)

**C=C(N)c1cccc2c1[C@H](OP(C)C)[C@H](O)N2, C12H17N2O2P**

34
C12H17N2O2P
H -0.61 2.80 -0.07
H 1.92 -0.59 -2.73
C 0.82 -0.84 2.24
C -3.67 -0.43 1.11
H -3.23 -1.40 2.99
H 4.66 -0.64 -1.02
H -2.25 0.16 -2.72
C -2.83 -0.87 2.14
C 0.54 0.14 1.06
C -1.48 -0.61 2.03
H 1.24 -2.05 0.81
H -3.83 0.62 -0.75
O 1.23 -2.11 1.78
C -1.63 1.01 -2.51
H -0.17 2.95 -1.66
H 3.33 -1.81 -1.06
H -0.58 -1.77 3.47
C -1.79 0.53 -0.09
C 3.72 -0.93 -0.54
P 2.55 0.46 -0.63
H 1.41 1.10 -2.66
C -1.28 1.30 -1.25
H 3.11 0.71 -2.96
H -1.27 1.61 -3.34
O 1.17 -0.32 -0.12
H 0.90 1.14 1.31
C -0.96 0.08 0.93
C -3.16 0.26 0.02
H -4.73 -0.63 1.18
H 1.58 -0.47 2.92
H 3.93 -1.18 0.50
N -0.46 -0.91 2.94
N -0.36 2.30 -0.91
C 2.21 0.41 -2.42

Rotational constants (GHz): 0.609, 0.390, 0.262

**C=C(N1CCCN[C@H]1C(=O)C[C@@H]1CC[C@H](C)CC1)P(C)C, C17H31N2OP**

52
C17H31N2OP
C 0.51 -1.59 2.22
H 0.98 0.33 -0.36
H -2.83 -2.15 2.31
H 1.34 4.53 2.22
C -0.94 -4.35 -0.10
N -1.69 -2.47 -1.44
H 0.45 1.76 -3.00
C -0.34 -0.46 -1.83
H 1.73 -0.14 -1.85
C 2.06 3.91 1.69
H 0.32 -2.40 -2.08
C -0.36 -1.91 -1.36
C -1.63 0.48 2.54
H -1.59 -4.08 0.74
C 2.15 2.49 -1.92
C -0.24 2.65 -1.18
H 0.31 2.03 0.82
H -0.39 3.59 -1.71
P -1.71 -0.44 0.95
C -1.62 -3.93 -1.40
H 2.16 2.97 2.24
C 0.85 0.38 -1.44
H 3.58 3.30 -0.52
H -3.96 -1.00 1.57
C -0.21 -1.51 1.09
C -3.07 -1.59 1.40
H 3.03 4.41 1.70
H -1.69 -0.17 3.41
C 1.60 3.64 0.26
H -1.04 -4.33 -2.25
H 0.18 -1.13 3.13
H -1.20 2.13 -1.15
H 2.89 1.87 -2.44
H -0.73 1.09 2.60
C 0.24 2.95 0.24
C 0.40 -3.64 0.06
H 1.51 4.59 -0.27
H 1.44 -2.14 2.25
H -2.14 -2.12 -2.27
H 2.09 3.43 -2.47
C 2.62 2.79 -0.50
H 0.85 -3.87 1.03
H -0.80 -5.43 -0.08
H -3.25 -2.27 0.57
H -2.49 1.15 2.56
O -1.18 -0.10 -2.63
N 0.26 -2.18 -0.08
H 1.09 -3.98 -0.71
H -2.63 -4.33 -1.46
C 0.78 1.81 -1.96
H -0.50 3.58 0.75
H 2.77 1.85 0.05

Rotational constants (GHz): 0.458, 0.198, 0.174

**C=C(N1CCCN[C@H]1C(=O)C[C@@H]1CC[C@@H](C)CC1)P(C)C, C17H31N2OP**

52
C17H31N2OP
H -1.05 -4.82 -2.62
H -1.96 3.97 1.80
C -1.12 -0.76 0.77
H -1.97 1.91 -0.44
H -0.10 6.37 -0.23
C 3.96 -2.80 0.57
H 1.44 2.31 1.19
C -0.85 -4.24 -1.72
H 3.86 -3.82 0.94
H -2.67 -2.74 0.63
H 0.39 3.44 2.00
H -2.68 -4.74 -0.69
C -0.63 1.68 1.25
N 0.15 -2.13 -0.90
H 2.98 -0.18 -0.12
H 0.02 0.54 -0.48
H 0.02 -2.91 1.71
H 0.91 -3.24 -2.50
H 3.80 -2.09 1.38
H -1.40 4.48 -1.12
H -0.32 5.77 1.42
H 0.27 2.90 -0.99
H 1.85 -3.00 1.93
C -1.02 4.40 -0.10
C 1.19 -2.53 -0.02
O -1.91 -0.82 1.68
C -1.15 -1.82 -0.32
H 1.14 4.25 -0.29
C 1.01 -2.83 1.28
C -2.16 -3.86 -1.04
H -0.61 -2.39 -2.82
H -0.82 1.47 2.30
H 4.98 -2.68 0.20
H -1.69 -1.32 -1.15
H -2.81 -3.34 -1.76
C -0.77 5.81 0.42
P 2.83 -2.53 -0.84
C -1.95 2.17 0.62
C 3.04 -0.72 -1.07
C 0.45 2.77 1.14
H 2.26 -0.35 -1.73
C -0.16 0.39 0.59
H -1.71 6.37 0.51
H -3.08 4.02 0.45
H -0.26 -4.86 -1.05
C -2.08 3.69 0.75
H -2.79 1.66 1.09
C 0.29 3.58 -0.14
H 0.79 0.06 1.02
H 4.01 -0.52 -1.53
N -1.85 -3.01 0.11
C -0.06 -2.98 -2.08

Rotational constants (GHz): 0.418, 0.161, 0.133

**C=C(/N=C/[C@H]1NC[C@H]2OCC[C@H]12)n1ncnn1, C10H14N6O**

31
C10H14N6O
H 0.62 -2.72 0.33
H 4.10 3.71 3.42
H -1.37 -0.97 0.88
N -0.20 1.20 1.34
C 0.67 -3.28 -1.80
C 0.30 2.49 1.50
N 2.43 1.47 1.95
H -2.24 -0.96 -2.93
N 2.14 3.56 2.65
H -3.26 -0.38 -0.32
H 0.76 -4.30 -1.44
C -1.21 -0.47 -0.08
H -1.36 3.59 0.89
C -2.47 -1.39 -1.96
H 1.41 -3.11 -2.58
N -2.44 -0.34 -0.90
C -0.35 3.63 1.26
C 0.80 -2.25 -0.64
N 1.61 2.51 2.05
H -0.05 -0.70 -1.85
H 0.11 4.58 1.48
H 1.78 -1.78 -0.61
N 3.56 1.85 2.50
H -3.45 -1.86 -2.00
H -1.72 -2.92 -0.66
C -1.36 -2.31 -1.51
C -0.34 -1.32 -0.99
O -0.63 -3.10 -2.41
C -0.63 0.88 0.19
H -0.57 1.56 -0.67
C 3.36 3.12 2.91

Rotational constants (GHz): 1.034, 0.222, 0.187

**C=C(/N=C/[C@H]1NC[C@H]2OCC[C@@H]12)n1ncnn1, C10H14N6O**

31
C10H14N6O
N -4.20 -0.19 -0.95
C 1.24 1.06 0.97
N -2.97 -1.68 -2.07
C -4.21 -1.20 -1.81
H 0.52 -0.59 1.89
H 2.91 1.27 -0.44
H 0.67 0.26 -1.70
C 1.31 -1.60 -0.76
H 2.30 -0.28 -2.13
C -0.12 1.35 0.44
C 2.22 0.50 -0.12
H 0.36 -1.63 -0.21
H 3.25 0.23 2.56
N -2.15 -0.95 -1.35
H 1.66 2.00 1.33
H -2.60 2.75 1.12
H -4.02 2.19 0.03
N 1.22 0.12 2.08
C 2.56 -0.47 2.08
C -3.03 2.03 0.43
C 1.58 -0.22 -1.32
H -0.24 2.24 -0.18
N -2.91 -0.08 -0.69
C -2.34 0.92 0.14
N -1.10 0.56 0.65
H 4.02 -0.66 0.46
H -5.11 -1.59 -2.24
O 2.41 -1.87 0.10
H 1.28 -2.38 -1.53
C 2.94 -0.65 0.62
H 2.58 -1.41 2.63

Rotational constants (GHz): 0.966, 0.303, 0.255

**C=C(/N=C/[C@H]1NC[C@@H]2OCC[C@H]12)n1ncnn1, C10H14N6O**

31
C10H14N6O
H -1.31 1.92 -1.43
H -2.97 0.30 -2.09
N 0.71 0.48 1.21
C -2.47 -2.46 -1.21
C -1.01 -2.45 -0.79
N 1.25 3.44 3.82
C 1.96 0.74 1.77
H -2.95 -3.44 -1.15
N 0.95 2.66 2.82
H -0.52 -3.36 -1.14
H -1.43 -0.02 0.01
H -2.14 0.85 -3.56
H -3.06 -1.75 -0.62
C 2.40 2.96 4.34
N 1.91 1.74 2.77
H 4.00 0.33 2.04
H 2.90 3.39 5.19
O -2.45 -2.07 -2.58
H 1.46 0.77 -0.70
C -0.49 -1.23 -1.52
C 3.10 0.09 1.51
C 0.62 0.48 -0.06
C -1.45 -1.07 -2.72
H -0.88 -2.38 0.29
C -0.64 0.09 -0.75
N 2.84 1.89 3.71
H -0.97 -1.23 -3.68
H 3.09 -0.71 0.78
H 0.54 -1.34 -1.86
N -0.98 1.04 -1.81
C -2.00 0.35 -2.60

Rotational constants (GHz): 1.338, 0.193, 0.184